Calculated proton affinities of C#CCC#CCS(C)(=O)=O (isolated molecules, 298.15 K, ±2 kJ/mol):

ion formed	atom	proton affinity (kJ/mol)
C#CCC#CCS(C)(=O)=[OH+]	O	823